**Computed geometry (isolated molecules, Å, at the energy minimum)**

14
C4H6FN3
N 0.3376 0.1919 1.2075
C -1.4558 -0.7479 1.6821
H 1.1790 0.7220 1.3408
C 0.6247 -0.0091 -1.2393
H 2.1514 1.2168 -1.8364
H -2.0199 -1.3277 -0.4020
C -0.1441 -0.2296 0.0220
N -0.4603 -0.1115 2.2545
H 1.2803 -0.8628 -1.4143
H 0.9101 2.0160 -1.1548
F -2.4537 -1.2057 2.4207
H -0.0772 0.0352 -2.0760
N 1.4694 1.1754 -1.0929
C -1.3415 -0.8629 0.2881

Structure: NCc1cc(F)n[nH]1

7
CH3Cl2N
C 0.0549 -0.1395 -0.4721
Cl -1.1523 0.6223 -1.5122
H -0.6079 0.7387 1.2089
Cl 1.6267 0.7484 -0.6774
N -0.4197 -0.1883 0.8522
H 0.2497 -0.6480 1.4539
H 0.2487 -1.1336 -0.8532

Structure: NC(Cl)Cl

21
C9H9NO2
C -0.8040 0.7095 -0.6459
C 0.1537 -1.6594 0.8483
C -0.2994 2.2393 -2.5678
O -0.0397 -2.3109 -0.1485
H 1.2281 1.3175 -0.5252
H -2.2180 1.7937 -1.8038
C 0.4973 3.0062 -3.0454
C -0.3928 -2.1404 2.1892
C 0.8994 -0.3450 0.8278
C -1.2550 1.3144 -1.9680
N 1.2985 -1.7241 4.1399
C 0.5359 -1.9163 3.2928
H 1.9607 -0.5690 0.9564
H -0.6469 -3.1941 2.1114
O -1.6180 0.4540 0.2129
H -1.4210 0.4717 -2.6454
H -1.3057 -1.5701 2.3745
C 0.6606 0.3875 -0.4767
H 1.1922 3.6849 -3.4739
H 0.5975 0.2620 1.6800
H 0.9766 -0.2114 -1.3326

Structure: C#CCC(=O)CCC(=O)CC#N

29
C12H14O2S
C 1.3234 0.4327 0.4545
C 0.7073 2.6645 -2.5195
C 1.2684 -1.4965 1.8012
H -3.6550 -1.4896 -0.2913
C 1.1188 1.6166 -3.2901
C 0.7531 2.3622 -1.1303
C 1.1970 1.0957 -0.8728
H 1.1940 1.5661 -4.3628
S 1.5681 0.2680 -2.3355
H 1.0571 1.1677 1.2228
C 2.7340 -0.0414 0.8056
H 0.4688 3.0514 -0.3487
O 3.7779 0.4452 0.4931
H 1.1970 -2.5802 1.8086
C -0.9674 -0.5955 0.9821
C -1.8976 -0.0662 -0.1352
H 0.9645 -1.1076 2.7759
H 0.3877 3.6114 -2.9251
H -1.0558 0.0375 1.8705
H -3.6240 -0.4612 1.1516
H -2.0823 1.0043 -0.1809
C 0.4894 -0.8319 0.6734
C -3.0085 -0.9839 0.4210
H -1.5524 -0.4045 -1.1129
C -1.9074 -1.8171 1.1129
H -1.5686 -2.6296 0.4683
H -2.1041 -2.2104 2.1082
O 2.6462 -1.1527 1.5786
H 0.5702 -1.4548 -0.2235

Structure: O=C1OC[C@@H](C2CCC2)[C@@H]1c1cccs1

23
C8H12O2S
O -0.4438 -1.1355 -2.7872
O 1.0552 0.6122 -1.8654
H 0.8716 1.6439 0.3250
H 1.4696 -2.2896 -1.1943
C -1.5202 0.9323 -1.6658
H -1.1409 -1.4588 -0.1047
H 1.2369 1.3695 2.0171
C -1.8849 2.0574 1.9407
C 1.0503 -2.0439 -0.2223
H -1.5400 1.4517 -2.6215
H -2.8406 2.4178 2.2307
H -2.4289 0.3521 -1.5332
C -0.1397 -1.0472 -0.2209
C 1.8369 -1.0662 0.6756
H 2.4771 -0.4190 0.0803
H 0.7747 -2.9608 0.2929
C 0.5082 -0.3644 1.0199
C -0.7909 1.6646 1.6195
S -0.1474 -0.1711 -1.7670
C 0.5177 1.1436 1.2269
H 0.0592 -0.8357 1.8956
H -1.3795 1.6324 -0.8480
H 2.3993 -1.4853 1.5060

Structure: C#CC[C@@H]1CC[C@@H]1S(C)(=O)=O

23
C8H12O2S
H 1.6749 0.7263 2.3342
O 1.8048 0.8386 -2.0065
H 0.3552 -2.5799 0.0787
C 0.8483 -0.5892 0.6949
C -0.0123 0.3158 -0.2152
H 1.2479 2.0268 0.2454
H -3.1355 -1.9404 2.3609
C -2.1466 -1.9499 1.9740
H -0.5184 2.3994 -2.2386
C 0.3352 -1.9903 0.9967
H -1.0696 0.0544 -0.1634
C -1.0235 -1.9882 1.5367
H -0.4046 2.2443 0.8807
C -0.6295 1.4189 -2.6945
O 0.2204 -1.0281 -2.4158
S 0.4804 0.2911 -1.9104
H -1.6448 1.0448 -2.5986
H 1.0038 -2.4755 1.7099
H -0.3346 1.4543 -3.7406
H -0.0580 0.3372 2.4520
C 0.7703 0.5193 1.7690
C 0.3774 1.5228 0.6602
H 1.8590 -0.6524 0.2901

Structure: C#CC[C@@H]1CC[C@H]1S(C)(=O)=O